**Vibrations (computed, gas phase, harmonic)**

**OC[C@H]1C[C@H](Cl)CO1, C5H9ClO2**

Harmonic vibrations (cm^-1): 54, 100, 142, 220, 284, 345, 382, 431, 608, 657, 670, 771, 853, 883, 935, 960, 994, 1010, 1079, 1096, 1116, 1145, 1201, 1227, 1244, 1266, 1298, 1319, 1353, 1374, 1394, 1420, 1433, 1485, 1507, 1521, 3024, 3026, 3039, 3065, 3106, 3114, 3139, 3143, 3815
Zero-point energy: 372 kJ/mol
Entropy at 298.15 K (vibrations below 60 cm^-1 counted as 60): 374.1 J/(mol K)
Rotational constants (GHz): 4.000, 0.999, 0.940

**OC[C@H]1C[C@@H](Cl)CO1, C5H9ClO2**

Harmonic vibrations (cm^-1): 55, 109, 185, 251, 320, 335, 371, 421, 624, 636, 699, 761, 824, 893, 927, 964, 1008, 1046, 1066, 1102, 1118, 1151, 1196, 1230, 1251, 1270, 1305, 1324, 1342, 1361, 1392, 1410, 1439, 1485, 1507, 1509, 2986, 3005, 3030, 3078, 3101, 3135, 3145, 3145, 3807
Zero-point energy: 373 kJ/mol
Entropy at 298.15 K (vibrations below 60 cm^-1 counted as 60): 369.5 J/(mol K)
Rotational constants (GHz): 2.500, 1.433, 1.159

**O=C(CC(F)F)OC[SiH3], C4H8F2O2Si**

Harmonic vibrations (cm^-1): 21, 53, 71, 92, 127, 173, 200, 275, 340, 372, 496, 514, 564, 602, 626, 710, 805, 864, 911, 938, 949, 959, 971, 1020, 1087, 1113, 1153, 1220, 1248, 1258, 1311, 1363, 1408, 1450, 1464, 1481, 1801, 2262, 2271, 2276, 3054, 3080, 3104, 3133, 3150
Zero-point energy: 313 kJ/mol
Entropy at 298.15 K (vibrations below 60 cm^-1 counted as 60): 434.1 J/(mol K)
Rotational constants (GHz): 3.786, 0.483, 0.469

**C=CO[C@H](/C=C/c1ccccc1)CN, C12H15NO**

Harmonic vibrations (cm^-1): 14, 51, 73, 89, 92, 139, 168, 221, 226, 242, 268, 307, 352, 408, 428, 477, 512, 553, 611, 627, 696, 702, 714, 760, 825, 837, 845, 855, 864, 876, 928, 978, 986, 987, 992, 996, 1005, 1018, 1051, 1064, 1091, 1102, 1149, 1173, 1200, 1209, 1228, 1242, 1284, 1295, 1324, 1342, 1353, 1358, 1364, 1393, 1434, 1447, 1484, 1504, 1533, 1627, 1650, 1653, 1681, 1712, 2998, 3026, 3085, 3152, 3164, 3174, 3179, 3181, 3190, 3198, 3203, 3208, 3274, 3512, 3597
Zero-point energy: 645 kJ/mol
Entropy at 298.15 K (vibrations below 60 cm^-1 counted as 60): 491.8 J/(mol K)
Rotational constants (GHz): 1.409, 0.306, 0.280

**CC(=O)c1c[nH]c(Cl)n1, C5H5ClN2O**

Harmonic vibrations (cm^-1): 66, 116, 135, 141, 280, 318, 353, 455, 542, 566, 581, 647, 670, 703, 811, 945, 990, 997, 1046, 1101, 1147, 1225, 1340, 1354, 1402, 1454, 1467, 1476, 1524, 1588, 1747, 3054, 3126, 3171, 3295, 3669
Zero-point energy: 260 kJ/mol
Entropy at 298.15 K (vibrations below 60 cm^-1 counted as 60): 383.7 J/(mol K)
Rotational constants (GHz): 3.743, 0.768, 0.640

**C1=C(C2CCC2)[C@H](C2CC2)CC1, C12H18**

Harmonic vibrations (cm^-1): 61, 77, 92, 118, 132, 185, 222, 270, 312, 332, 346, 475, 537, 570, 634, 706, 771, 792, 804, 826, 833, 863, 876, 909, 919, 929, 939, 950, 959, 986, 997, 1012, 1046, 1048, 1052, 1072, 1082, 1130, 1138, 1156, 1179, 1198, 1202, 1221, 1226, 1237, 1249, 1254, 1257, 1273, 1275, 1282, 1294, 1321, 1328, 1348, 1407, 1430, 1472, 1482, 1488, 1491, 1505, 1516, 1518, 1689, 2968, 3019, 3026, 3041, 3058, 3062, 3066, 3076, 3104, 3115, 3123, 3134, 3138, 3141, 3146, 3191, 3223, 3237
Zero-point energy: 713 kJ/mol
Entropy at 298.15 K (vibrations below 60 cm^-1 counted as 60): 442.4 J/(mol K)
Rotational constants (GHz): 1.197, 0.791, 0.512